**Conformers, calculated (gas phase, atoms numbered as in the SMILES, hydrogens last, from a machine-learned potential, ±0.4 kJ/mol)**

COCc1nnc(OC)nc1N[C@H](Cl)[C@@]1(OC)CSCS1

conformer	shape	ΔE (kJ/mol)
1	C1-O2-C3-C4 -178°; O2-C3-C4-N5 -130°; N6-C7-O8-C9 0°; N10-C11-N12-C13 -1°; C11-N12-C13-Cl14 -123°; hydrogen bond N12-H···O2 2.05 Å	0.00
2	C1-O2-C3-C4 179°; O2-C3-C4-N5 -137°; N6-C7-O8-C9 -180°; N10-C11-N12-C13 -5°; C11-N12-C13-Cl14 -93°; hydrogen bond N12-H···O2 2.03 Å	3.93
3	C1-O2-C3-C4 -178°; O2-C3-C4-N5 -131°; N6-C7-O8-C9 -179°; N10-C11-N12-C13 -2°; C11-N12-C13-Cl14 -118°; hydrogen bond N12-H···O2 2.05 Å	7.91
4	C1-O2-C3-C4 -179°; O2-C3-C4-N5 135°; N6-C7-O8-C9 -178°; N10-C11-N12-C13 -7°; C11-N12-C13-Cl14 -79°; hydrogen bond N12-H···O2 1.98 Å	14.18
5	C1-O2-C3-C4 176°; O2-C3-C4-N5 -140°; N6-C7-O8-C9 -179°; N10-C11-N12-C13 -4°; C11-N12-C13-Cl14 -87°; hydrogen bond N12-H···O2 1.96 Å	16.72

CC(=O)O[N@]1C[C@H]1Cl

conformer	shape	ΔE (kJ/mol)
1	C1-C2-O4-N5 -176°; C2-O4-N5-C6 -84°	0.00
2	C1-C2-O4-N5 175°; C2-O4-N5-C6 148°	0.67
3	C1-C2-O4-N5 0°; C2-O4-N5-C6 -158°	4.38
4	C1-C2-O4-N5 -176°; C2-O4-N5-C6 34°	20.93

COC(=O)[C@H]1CCC(=O)[C@@H](S(C)(=O)=O)C1

conformer	shape	ΔE (kJ/mol)
1	C1-O2-C3-O4 -1°; O2-C3-C5-C6 168°; C8-C10-S11-C12 -57°	0.00
2	C1-O2-C3-O4 -1°; O2-C3-C5-C6 153°; C8-C10-S11-C12 57°	0.96
3	C1-O2-C3-O4 0°; O2-C3-C5-C6 77°; C8-C10-S11-C12 -57°	1.68
4	C1-O2-C3-O4 1°; O2-C3-C5-C6 -66°; C8-C10-S11-C12 -57°	2.69
5	C1-O2-C3-O4 0°; O2-C3-C5-C6 -76°; C8-C10-S11-C12 57°	3.89